Computed geometry (isolated molecules, Å, at the energy minimum):

CCCc1nnnc(CNC)c1[C@](C#N)(CC(N)(F)F)NC(C)=O, C14H21F2N7O

45
CCCc1nnnc(CNC)c1[C@](C#N)(CC(N)(F)F)NC(C)=O
C 4.94 -1.36 -0.21
C 3.89 -0.47 0.44
C 2.63 -1.27 0.79
C 1.63 -0.36 1.44
N 2.05 0.05 2.66
N 1.40 0.95 3.34
N 0.40 1.61 2.80
C -0.09 1.22 1.62
C -1.26 2.08 1.20
N -2.46 1.58 1.87
C -3.63 2.40 1.56
C 0.42 0.12 0.92
C -0.31 -0.43 -0.32
C 0.02 -1.85 -0.54
N 0.19 -2.99 -0.65
C -0.01 0.49 -1.56
C 0.85 -0.08 -2.67
N 0.20 -0.98 -3.50
F 2.01 -0.61 -2.11
F 1.33 0.98 -3.39
N -1.75 -0.43 -0.03
C -2.64 -0.93 -0.92
C -4.07 -0.93 -0.47
O -2.29 -1.35 -2.01
H 5.84 -0.80 -0.46
H 4.55 -1.81 -1.12
H 5.22 -2.17 0.47
H 3.62 0.34 -0.25
H 4.29 -0.01 1.34
H 2.89 -2.04 1.51
H 2.26 -1.75 -0.10
H -1.02 3.11 1.49
H -1.43 2.06 0.13
H -2.29 1.60 2.87
H -3.48 3.46 1.79
H -3.86 2.31 0.50
H -4.48 2.04 2.12
H -0.96 0.77 -2.01
H 0.49 1.38 -1.21
H -0.59 -1.43 -3.07
H 0.83 -1.61 -3.97
H -2.09 -0.02 0.84
H -4.36 -1.96 -0.27
H -4.70 -0.56 -1.27
H -4.23 -0.34 0.43

Rotational constants (GHz): 0.282, 0.231, 0.159

CCCn1cnnc1[N+](=O)[O-], C5H8N4O2

19
CCCn1cnnc1[N+](=O)[O-]
C -0.72 0.45 -2.00
C -0.62 -0.85 -1.22
C 0.65 -0.95 -0.39
N 0.75 0.12 0.60
C 1.53 1.23 0.48
N 1.34 2.07 1.46
N 0.38 1.52 2.28
C 0.05 0.38 1.73
N -0.91 -0.52 2.32
O -0.95 -1.65 1.85
O -1.58 -0.10 3.24
H -1.63 0.48 -2.60
H 0.13 0.56 -2.68
H -0.73 1.32 -1.34
H -1.49 -0.97 -0.56
H -0.63 -1.70 -1.90
H 0.70 -1.90 0.13
H 1.53 -0.85 -1.03
H 2.22 1.37 -0.34

Rotational constants (GHz): 1.479, 1.083, 0.741

CCCn1nc(Cl)c(C(=O)N(C(F)F)[C@H](N)C(=O)OC)n1, C10H14ClF2N5O3

35
CCCn1nc(Cl)c(C(=O)N(C(F)F)[C@H](N)C(=O)OC)n1
C -2.66 2.41 2.89
C -1.53 1.64 2.23
C -0.67 2.56 1.38
N 0.40 1.84 0.72
N 1.55 1.58 1.33
C 2.20 0.83 0.45
Cl 3.74 0.21 0.77
C 1.39 0.64 -0.68
C 1.73 -0.10 -1.92
O 2.82 0.03 -2.43
N 0.75 -0.93 -2.44
C 1.08 -1.60 -3.65
F -0.00 -1.64 -4.46
F 1.39 -2.90 -3.39
C -0.45 -1.38 -1.74
N -1.58 -0.53 -1.99
C -0.17 -1.67 -0.25
O -0.95 -1.41 0.63
O 1.00 -2.29 -0.08
C 1.30 -2.61 1.29
N 0.25 1.30 -0.47
H -2.27 3.20 3.54
H -3.30 2.88 2.15
H -3.28 1.76 3.50
H -0.90 1.17 2.98
H -1.92 0.84 1.60
H -1.26 3.03 0.59
H -0.20 3.34 1.99
H 1.91 -1.12 -4.14
H -0.67 -2.37 -2.16
H -2.41 -0.98 -1.63
H -1.46 0.34 -1.49
H 0.54 -3.27 1.70
H 2.26 -3.11 1.26
H 1.36 -1.70 1.88

Rotational constants (GHz): 0.391, 0.225, 0.188